## Reaction energies, calculated (isolated molecules, 298.15 K, ±0.6 kcal/mol)

| reaction | ΔH (kcal/mol) | ΔG (kcal/mol) |
| --- | --- | --- |
| NCCOC(=O)C(N)Cl + ClCl ⇌ NCCOC(=O)C(N)(Cl)Cl + Cl | -24.0 | -23.2 |
| NCCOC(=O)C(N)Cl + O ⇌ NCCOC(=O)C(N)O + Cl | 2.3 | 2.8 |
| NCCOC(=O)C(N)Cl + C ⇌ CC(=O)OCCN + NCCl | 1.5 | -1.5 |
| NCCOC(=O)C(N)Cl + C ⇌ CC(N)Cl + NCCOC=O | 4.5 | 2.4 |
| NCCOC(=O)C(N)Cl + O ⇌ NC(Cl)C(=O)O + NCCO | 3.8 | 2.6 |
| NCCOC(=O)C(N)Cl + ClCl ⇌ NC(Cl)COC(=O)C(N)Cl + Cl | -32.2 | -31.6 |
| NCCOC(=O)C(N)F + C ⇌ CC(N)F + NCCOC=O | 2.7 | 0.7 |
| NCCOC(=O)C(N)F + ClCl ⇌ NC(Cl)COC(=O)C(N)F + Cl | -33.4 | -32.4 |
| NCCOC(=O)C(N)F + ClCl ⇌ NCC(Cl)OC(=O)C(N)F + Cl | -28.6 | -27.7 |
| NCCOC(=O)C(N)F + C ⇌ CCN + COC(=O)C(N)F | 5.7 | 3.6 |
| NCCOC(=O)C(N)F + O ⇌ NC(F)C(=O)O + NCCO | 3.5 | 2.3 |
| NCCOC(=O)C(N)N + ClCl ⇌ NCC(Cl)OC(=O)C(N)N + Cl | -29.5 | -29.4 |
| NCCOC(=O)C(N)N + C ⇌ CCN + COC(=O)C(N)N | 5.8 | 3.1 |
| NCCOC(=O)C(N)N + ClCl ⇌ NCCOC(=O)C(N)(N)Cl + Cl | -34.6 | -34.1 |
| NCCOC(=O)C(N)N + C ⇌ CC(=O)OCCN + NCN | 3.9 | 0.9 |
| NCCOC(=O)C(N)N + O ⇌ NC(N)C(=O)O + NCCO | 1.7 | 0.7 |
| NCCOC(=O)C(N)O + O ⇌ NC(O)C(=O)O + NCCO | 2.3 | 1.7 |
| NCCOC(=O)C(N)O + C ⇌ CC(N)O + NCCOC=O | 6.9 | 4.7 |
| NCCOC(=O)C(N)O ⇌ NCCOC(=O)C(N)=O + [H][H] | 4.2 | -4.6 |
| NCCOC(=O)C(N)O + C ⇌ CCN + COC(=O)C(N)O | 6.0 | 3.7 |
| NCCOC(=O)C(N)O + ClCl ⇌ NC(Cl)COC(=O)C(N)O + Cl | -33.9 | -33.1 |
| NCCOC(=O)C(N)O + ClCl ⇌ NCC(Cl)OC(=O)C(N)O + Cl | -30.5 | -29.8 |